Distorted molecules: computed positions (Å) and forces (eV/Å, ±0.009); atoms in the order of the SMILES, hydrogens last

# O=S(=O)(O)Oc1ccc(Br)o1

Energy above the relaxed shape: 1.94 eV

atom,x (Å),y (Å),z (Å),Fx (eV/Å),Fy (eV/Å),Fz (eV/Å)
O1,-0.21,1.40,-1.98,0.44,-1.80,-0.29
S2,0.38,0.14,-2.36,-3.66,3.04,8.19
O3,1.21,0.03,-3.38,5.41,-0.72,-6.80
O4,-0.62,-0.97,-2.47,-4.25,-1.32,1.84
O5,1.24,-0.47,-1.07,-1.50,1.48,2.56
C6,0.65,-0.19,0.23,1.25,0.56,-0.37
C7,1.07,0.53,1.40,-2.15,-3.01,-3.36
C8,-0.06,0.25,2.38,5.99,3.15,-1.40
C9,-0.91,-0.36,1.65,-4.28,-2.76,-0.43
Br10,-2.55,-0.91,2.14,-1.91,-0.54,0.76
O11,-0.63,-0.78,0.42,3.02,1.56,-0.54
H12,-1.35,-0.95,-1.70,2.36,0.07,-2.31
H13,1.98,1.09,1.34,0.14,0.17,0.70
H14,0.03,0.73,3.30,-0.88,0.13,1.45

# C#CC=[N+]=[N-]

Energy above the relaxed shape: 0.26 eV

atom,x (Å),y (Å),z (Å),Fx (eV/Å),Fy (eV/Å),Fz (eV/Å)
C1,-0.15,0.96,-1.58,0.58,2.67,-5.04
C2,-0.25,0.37,-0.57,0.26,-0.70,1.22
C3,-0.40,-0.30,0.60,-0.03,-1.81,3.40
N4,0.65,-0.76,1.31,0.20,-0.07,-0.55
N5,1.58,-1.18,1.84,-1.47,0.71,-0.64
H6,-0.03,1.45,-2.58,-0.25,-0.84,1.80
H7,-1.38,-0.48,1.07,0.71,0.05,-0.18

# N[C@@](O)(Cc1ccccc1)c1ccc(F)cc1

Energy above the relaxed shape: 1.92 eV

atom,x (Å),y (Å),z (Å),Fx (eV/Å),Fy (eV/Å),Fz (eV/Å)
N1,-0.39,0.42,-1.62,1.03,3.94,-0.21
C2,-0.17,0.65,-0.21,-1.13,-1.86,0.13
O3,-1.36,0.98,0.49,-0.33,0.53,-0.02
C4,0.33,-0.66,0.39,1.40,-0.79,-1.86
C5,-0.58,-1.86,0.23,2.07,1.78,-1.38
C6,-0.52,-2.64,-0.91,1.53,-1.20,-2.92
C7,-1.35,-3.73,-1.18,-1.65,1.34,1.35
C8,-2.40,-3.87,-0.23,-0.04,-1.80,-0.40
C9,-2.48,-3.09,0.91,-0.62,-0.02,2.16
C10,-1.51,-2.07,1.15,-2.91,-3.11,-1.06
C11,0.79,1.74,0.09,2.08,-2.72,-5.20
C12,0.64,2.58,1.03,0.01,6.17,5.74
C13,1.64,3.71,1.33,-4.85,-4.71,-0.48
C14,2.68,3.69,0.52,2.47,2.49,0.42
F15,3.61,4.63,0.76,0.63,0.34,-0.13
C16,2.93,2.85,-0.51,-1.65,-2.48,-0.86
C17,1.95,1.86,-0.74,1.13,1.30,0.82
H18,-0.73,1.35,-1.99,0.24,-2.01,0.12
H19,-0.96,-0.35,-1.87,-0.85,-0.63,0.06
H20,-1.93,0.24,0.31,-0.58,-0.23,0.10
H21,0.54,-0.48,1.40,0.17,0.21,1.79
H22,1.30,-0.84,-0.10,-0.33,-0.21,0.20
H23,0.27,-2.43,-1.67,-0.64,0.02,0.90
H24,-1.44,-4.31,-2.11,0.70,0.37,0.54
H25,-3.07,-4.75,-0.33,0.24,0.86,0.02
H26,-3.25,-3.32,1.74,1.28,0.42,-1.80
H27,-1.58,-1.50,1.97,-0.19,1.77,2.72
H28,-0.26,2.52,1.66,0.65,0.20,-0.25
H29,1.46,4.33,2.15,0.06,1.04,0.91
H30,3.86,2.91,-1.04,0.10,-0.01,-0.33
H31,2.14,1.17,-1.50,-0.01,-0.98,-1.07

# CCCSSCN(C)C

Energy above the relaxed shape: 0.15 eV

atom,x (Å),y (Å),z (Å),Fx (eV/Å),Fy (eV/Å),Fz (eV/Å)
C1,-2.30,1.73,0.69,-0.82,-2.72,-2.03
C2,-2.25,0.43,1.48,-0.02,-0.05,-0.05
C3,-2.59,-0.80,0.65,-0.01,-0.02,0.03
S4,-1.40,-1.18,-0.68,-0.01,0.00,0.00
S5,0.26,-1.71,0.37,0.01,0.01,-0.01
C6,1.27,-0.15,0.43,0.01,-0.01,0.01
N7,2.21,0.07,-0.61,0.00,0.00,-0.01
C8,1.60,0.22,-1.92,0.02,0.02,0.00
C9,3.27,-0.92,-0.64,-0.02,0.01,0.03
H10,-3.30,1.90,0.30,-0.03,-0.05,-0.06
H11,-2.06,2.51,1.27,0.90,2.88,2.14
H12,-1.61,1.70,-0.15,-0.03,-0.05,-0.02
H13,-1.27,0.28,1.93,0.00,0.00,0.00
H14,-2.97,0.47,2.31,0.00,0.00,-0.01
H15,-3.54,-0.66,0.12,0.02,0.00,0.01
H16,-2.68,-1.69,1.27,0.00,0.01,-0.01
H17,0.55,0.67,0.47,0.00,0.00,-0.01
H18,1.80,-0.21,1.39,-0.01,0.00,0.00
H19,2.35,0.54,-2.63,-0.01,-0.01,0.00
H20,1.15,-0.72,-2.29,-0.01,-0.01,0.00
H21,0.81,0.97,-1.87,0.00,0.00,0.00
H22,4.02,-0.63,-1.37,0.01,0.01,-0.01
H23,2.91,-1.92,-0.90,0.00,-0.01,0.00
H24,3.75,-0.96,0.34,0.00,0.00,-0.01